**Conformers, computed (gas phase, atoms numbered as in the SMILES, hydrogens last, ±0.1 kcal/mol)**

CO[C@@]1(CC(=O)N2COc3nncnc32)C[C@H]2CNCC[C@@H]2CN1

conformer	shape	ΔE (kcal/mol)
1	C1-O2-C3-C4 62°; O2-C3-C4-C5 180°; C3-C4-C5-O6 6°; C4-C5-N7-C8 -179°; hydrogen bond N24-H···O6 2.17 Å	0.00
2	C1-O2-C3-C4 69°; O2-C3-C4-C5 -69°; C3-C4-C5-O6 -52°; C4-C5-N7-C8 180°; hydrogen bond N24-H···O6 2.12 Å	0.91
3	C1-O2-C3-C4 73°; O2-C3-C4-C5 -128°; C3-C4-C5-O6 79°; C4-C5-N7-C8 174°; hydrogen bond N24-H···O6 2.27 Å	1.50
4	C1-O2-C3-C4 -179°; O2-C3-C4-C5 44°; C3-C4-C5-O6 82°; C4-C5-N7-C8 170°	1.61
5	C1-O2-C3-C4 78°; O2-C3-C4-C5 68°; C3-C4-C5-O6 83°; C4-C5-N7-C8 170°	2.60

CO[C@@]1(CC(=O)N2COc3nncnc32)C[C@H]2CNCC[C@H]2CN1

conformer	shape	ΔE (kcal/mol)
1	C1-O2-C3-C4 180°; O2-C3-C4-C5 -57°; C3-C4-C5-O6 -75°; C4-C5-N7-C8 -169°; hydrogen bond N24-H···O6 2.21 Å	0.00
2	C1-O2-C3-C4 67°; O2-C3-C4-C5 -80°; C3-C4-C5-O6 92°; C4-C5-N7-C8 -178°; hydrogen bond N24-H···N14 2.21 Å	1.03
3	C1-O2-C3-C4 53°; O2-C3-C4-C5 51°; C3-C4-C5-O6 10°; C4-C5-N7-C8 -179°	2.34
4	C1-O2-C3-C4 -57°; O2-C3-C4-C5 -172°; C3-C4-C5-O6 2°; C4-C5-N7-C8 -179°; hydrogen bond N24-H···O6 2.17 Å	2.99
5	C1-O2-C3-C4 -64°; O2-C3-C4-C5 -45°; C3-C4-C5-O6 86°; C4-C5-N7-C8 168°	4.16

COc1nc(C(C)C)c[nH]1

conformer	shape	ΔE (kcal/mol)
1	C1-O2-C3-N4 0°; N4-C5-C6-C7 177°	0.00
2	C1-O2-C3-N4 0°; N4-C5-C6-C7 -61°	0.11
3	C1-O2-C3-N4 180°; N4-C5-C6-C7 -61°	5.86
4	C1-O2-C3-N4 -179°; N4-C5-C6-C7 118°	7.55